Calculated reaction enthalpies from bond strengths (gas phase, 298.15 K, bond dissociation enthalpies in kcal/mol, ±0.5 kcal/mol)

C=CCNC=CO + water (O) -> vinyl alcohol (C=CO) + CNC=CO; broken C-C in C=CCNC=CO 91.3, O-H in water (O) 118.6; formed C-O in vinyl alcohol (C=CO) 109.7, C-H in CNC=CO 92.0; ΔH 209.9 - 201.7 = 8.2 kcal/mol

CSc1cccc2ccc(C)cc12 + hydrogen peroxide (OO) -> water (O) + CSc1cccc2ccc(CO)cc12; broken H-C in CSc1cccc2ccc(C)cc12 88.8, O-O in hydrogen peroxide (OO) 50.1; formed H-O in water (O) 118.6, C-O in CSc1cccc2ccc(CO)cc12 80.7; ΔH 138.9 - 199.3 = -60.4 kcal/mol

N#CCOC(=S)CCC(=O)O + hydrogen ([H][H]) -> CCC(=S)OCC#N + formic acid (O=CO); broken C-C in N#CCOC(=S)CCC(=O)O 93.5, H-H in hydrogen ([H][H]) 104.1; formed C-H in CCC(=S)OCC#N 102.3, C-H in formic acid (O=CO) 98.4; ΔH 197.6 - 200.7 = -3.1 kcal/mol

C#CCCC(=O)C=CC=O + hydrogen chloride (Cl) -> chloromethylacetylene (C#CCCl) + CC(=O)C=CC=O; broken C-C in C#CCCC(=O)C=CC=O 72.4, Cl-H in hydrogen chloride (Cl) 103.0; formed C-Cl in chloromethylacetylene (C#CCCl) 69.6, C-H in CC(=O)C=CC=O 96.2; ΔH 175.4 - 165.8 = 9.6 kcal/mol

CC(=N)OCc1ccco1 + chloromethane (CCl) -> 2-methoxymethylfuran (COCc1ccco1) + CC(=N)Cl; broken O-C in CC(=N)OCc1ccco1 98.6, C-Cl in chloromethane (CCl) 83.6; formed O-C in 2-methoxymethylfuran (COCc1ccco1) 84.3, C-Cl in CC(=N)Cl 86.7; ΔH 182.2 - 171.0 = 11.2 kcal/mol